Computed reaction energies (isolated molecules, 298.15 K, ±0.5 to 1.1 kcal/mol)

reaction	type	ΔH (kcal/mol)	Gibbs energy of reaction (kcal/mol)	log10 K
c1ccc(CC2CCCCC2c2ccco2)cc1 = C1=CC(c2ccco2)C(Cc2ccccc2)CC1 + hydrogen, [H][H]	reverse of the hydrogenation of the C=C bond	29.0	19.9	-14.6
Clc1ccccc1CC1CCC=CC1c1ccco1 + hydrogen chloride, Cl = C1=CC(c2ccco2)C(Cc2ccccc2)CC1 + chlorine, ClCl	reverse of the chlorination of the aromatic ring	30.3	29.1	-21.3
ClC1C=CC(c2ccco2)C(Cc2ccccc2)C1 + hydrogen chloride, Cl = C1=CC(c2ccco2)C(Cc2ccccc2)CC1 + chlorine, ClCl	reverse of the chlorination of a saturated carbon	30.8	30.1	-22.1
CC1CCC=CC1c1ccco1 + toluene, Cc1ccccc1 = C1=CC(c2ccco2)C(Cc2ccccc2)CC1 + methane, C	reverse of the exchange of groups with methane	-3.7	-0.7	0.5
O=[N+]([O-])c1ccc(C2C=CCCC2Cc2ccccc2)o1 + water, O = C1=CC(c2ccco2)C(Cc2ccccc2)CC1 + nitric acid, O[N+](=O)[O-]	reverse of the nitration of the aromatic ring with nitric acid	27.4	25.0	-18.3
BrC1CCC(Cc2ccccc2)C(c2ccco2)C1Br = C1=CC(c2ccco2)C(Cc2ccccc2)CC1 + bromine, BrBr	reverse of the addition of bromine to the C=C bond	30.0	17.4	-12.8
BrC1CCCC(Cc2ccccc2)C1c1ccco1 = C1=CC(c2ccco2)C(Cc2ccccc2)CC1 + hydrogen bromide, Br	reverse of the addition of hydrogen bromide to the C=C bond	18.4	7.0	-5.1
BrC1CCC(Cc2ccccc2)C(c2ccco2)C1 = C1=CC(c2ccco2)C(Cc2ccccc2)CC1 + hydrogen bromide, Br	reverse of the addition of hydrogen bromide to the C=C bond	18.4	6.4	-4.7
C#CCCC(C=O)OC(=O)CCl + hydrogen chloride, Cl = C#CCCC(C=O)OC(C)=O + chlorine, ClCl	reverse of the chlorination of a saturated carbon	22.8	21.8	-16.0
C#CCCC(O)C=O + acetic acid, CC(=O)O = C#CCCC(C=O)OC(C)=O + water, O	reverse of the hydrolysis of the C(=O)-O bond	-0.5	1.0	-0.7
C=CCCC(C=O)OC(C)=O = C#CCCC(C=O)OC(C)=O + hydrogen, [H][H]	reverse of the hydrogenation of the C#C bond to C=C	39.2	30.5	-22.3
C#CCCC(C=NO)OC(C)=O + water, O = C#CCCC(C=O)OC(C)=O + hydroxylamine, NO	reverse of the oxime formation	12.3	10.9	-8.0
C#CCCC(CO)OC(C)=O = C#CCCC(C=O)OC(C)=O + hydrogen, [H][H]	reverse of the hydrogenation of the C=O bond	20.0	11.0	-8.0
C#CCCC(OC(C)=O)C(O)C#N = C#CCCC(C=O)OC(C)=O + hydrogen cyanide, C#N	reverse of the addition of hydrogen cyanide to the carbonyl group	15.3	3.2	-2.3
ethylacetylene, C#CCC + CC(=O)OC(C)C=O = C#CCCC(C=O)OC(C)=O + methane, C	reverse of the exchange of groups with methane	-3.0	-0.4	0.3
acetylene, C#C + CCCC(C=O)OC(C)=O = C#CCCC(C=O)OC(C)=O + methane, C	reverse of the exchange of groups with methane	-7.3	-6.9	5.0
CC(=N)OC(C1CC=CCC1)C1CO1 = C=CC(OC(C)=N)C1CO1 + 1,3-butadiene, C=CC=C	reverse of the Diels-Alder reaction with 1,3-butadiene	40.8	26.0	-19.0
CC(=N)OC(C(C)O)C1CO1 = C=CC(OC(C)=N)C1CO1 + water, O	reverse of the addition of water to the C=C bond	13.6	1.4	-1.0
C=CC(Cl)(OC(C)=N)C1CO1 + hydrogen chloride, Cl = C=CC(OC(C)=N)C1CO1 + chlorine, ClCl	reverse of the chlorination of a saturated carbon	26.5	25.4	-18.6
C=CC(OC(C)N)C1CO1 = C=CC(OC(C)=N)C1CO1 + hydrogen, [H][H]	reverse of the hydrogenation of the C=N bond	13.1	4.3	-3.2
CC(=N)OC(CCCl)C1CO1 = C=CC(OC(C)=N)C1CO1 + hydrogen chloride, Cl	reverse of the addition of hydrogen chloride to the C=C bond	15.6	4.7	-3.5
C=CC(OC(C)=N)C(O)CO = C=CC(OC(C)=N)C1CO1 + water, O	reverse of the opening of the epoxide with water	26.5	14.8	-10.8
CC(=N)OC(C(C)Cl)C1CO1 = C=CC(OC(C)=N)C1CO1 + hydrogen chloride, Cl	reverse of the addition of hydrogen chloride to the C=C bond	17.9	6.9	-5.1
CC(=N)OC(C(Br)CBr)C1CO1 = C=CC(OC(C)=N)C1CO1 + bromine, BrBr	reverse of the addition of bromine to the C=C bond	27.9	16.4	-12.0
CC(C)C1CCC([SiH3])(Cl)C1 + hydrogen chloride, Cl = CC(C)C1CCC([SiH3])C1 + chlorine, ClCl	reverse of the chlorination of a saturated carbon	31.9	31.3	-22.9
ethane, CC + CCC1CCC([SiH3])C1 = CC(C)C1CCC([SiH3])C1 + methane, C	reverse of the exchange of groups with methane	-4.2	-2.6	1.9
CC(C)C1CC([SiH3])CC1Cl + hydrogen chloride, Cl = CC(C)C1CCC([SiH3])C1 + chlorine, ClCl	reverse of the chlorination of a saturated carbon	32.5	31.7	-23.2
propane, CCC + COC(=O)c1coc(C)n1 = COC(=O)c1coc(C(C)C)n1 + methane, C	reverse of the exchange of groups with methane	-4.0	-1.7	1.3
COC(=O)c1nc(C(C)C)oc1[N+](=O)[O-] + water, O = COC(=O)c1coc(C(C)C)n1 + nitric acid, O[N+](=O)[O-]	reverse of the nitration of the aromatic ring with nitric acid	17.6	16.3	-12.0
COC(=O)c1coc(C(C)(C)Cl)n1 + hydrogen chloride, Cl = COC(=O)c1coc(C(C)C)n1 + chlorine, ClCl	reverse of the chlorination of a saturated carbon	29.4	28.4	-20.8
CC(C)c1nc(C(=O)O)co1 + methanol, CO = COC(=O)c1coc(C(C)C)n1 + water, O	reverse of the hydrolysis of the C(=O)-O bond	-4.3	-3.4	2.5
COC(=O)c1nc(C(C)C)oc1Cl + hydrogen chloride, Cl = COC(=O)c1coc(C(C)C)n1 + chlorine, ClCl	reverse of the chlorination of the aromatic ring	24.3	23.7	-17.4
COC(=O)c1coc(C(C)CCl)n1 + hydrogen chloride, Cl = COC(=O)c1coc(C(C)C)n1 + chlorine, ClCl	reverse of the chlorination of a saturated carbon	27.8	27.3	-20.0
methyl formate, COC=O + Cc1coc(C(C)C)n1 = COC(=O)c1coc(C(C)C)n1 + methane, C	reverse of the exchange of groups with methane	-6.4	-4.1	3.0
N#Cc1cc(Cl)nc(N)n1 + 2 water, O = N#Cc1cc(Cl)nc([N+](=O)[O-])n1 + 3 hydrogen, [H][H]	reverse of the reduction of the nitro group with hydrogen	132.4	129.2	-94.7
N#Cc1nc([N+](=O)[O-])nc(Cl)c1Cl + hydrogen chloride, Cl = N#Cc1cc(Cl)nc([N+](=O)[O-])n1 + chlorine, ClCl	reverse of the chlorination of the aromatic ring	24.0	23.4	-17.2
NC(=O)c1cc(Cl)nc([N+](=O)[O-])n1 = N#Cc1cc(Cl)nc([N+](=O)[O-])n1 + water, O	reverse of the addition of water to the C≡N bond	28.7	17.2	-12.6
N#Cc1nc([N+](=O)[O-])nc(Cl)c1[N+](=O)[O-] + water, O = N#Cc1cc(Cl)nc([N+](=O)[O-])n1 + nitric acid, O[N+](=O)[O-]	reverse of the nitration of the aromatic ring with nitric acid	13.6	12.5	-9.2
C#CC(=S)C(Cl)C#C + hydrogen chloride, Cl = C#CCC(=S)C#C + chlorine, ClCl	reverse of the chlorination of a saturated carbon	24.2	23.6	-17.3
propyne, C#CC + C#CCC=S = C#CCC(=S)C#C + methane, C	reverse of the exchange of groups with methane	-4.5	-3.2	2.3
C#CCC(=S)C=C = C#CCC(=S)C#C + hydrogen, [H][H]	reverse of the hydrogenation of the C#C bond to C=C	44.9	35.6	-26.1
C#CC=S + ethylacetylene, C#CCC = C#CCC(=S)C#C + methane, C	reverse of the exchange of groups with methane	-5.2	-3.4	2.5
C#CC(=S)CC=C = C#CCC(=S)C#C + hydrogen, [H][H]	reverse of the hydrogenation of the C#C bond to C=C	42.2	33.3	-24.4
O=C(Cc1ccc(Cl)cc1)S(=O)CCl + water, O = O=C(Cc1ccc(Cl)cc1)SCCl + hydrogen peroxide, OO	reverse of the oxidation of the sulfur atom with hydrogen peroxide	41.5	40.2	-29.4
O=C(Cc1ccc(Cl)cc1)SC(Cl)Cl + hydrogen chloride, Cl = O=C(Cc1ccc(Cl)cc1)SCCl + chlorine, ClCl	reverse of the chlorination of a saturated carbon	23.0	22.2	-16.3
CCc1ccc(Cl)cc1 + O=CSCCl = O=C(Cc1ccc(Cl)cc1)SCCl + methane, C	reverse of the exchange of groups with methane	-9.7	-6.7	4.9
O=C(Cc1ccc(Cl)c(Cl)c1)SCCl + hydrogen chloride, Cl = O=C(Cc1ccc(Cl)cc1)SCCl + chlorine, ClCl	reverse of the chlorination of the aromatic ring	26.9	26.1	-19.1
CC(=O)SCCl + Cc1ccc(Cl)cc1 = O=C(Cc1ccc(Cl)cc1)SCCl + methane, C	reverse of the exchange of groups with methane	-1.6	2.4	-1.8
O=C(Cc1ccc(Cl)cc1)SCO + hydrogen chloride, Cl = O=C(Cc1ccc(Cl)cc1)SCCl + water, O	reverse of the exchange of chlorine for hydroxyl	-0.8	-1.7	1.2
O=C(SCCl)C(Cl)c1ccc(Cl)cc1 + hydrogen chloride, Cl = O=C(Cc1ccc(Cl)cc1)SCCl + chlorine, ClCl	reverse of the chlorination of a saturated carbon	25.8	24.9	-18.3
O=C(Cc1ccc(Cl)c([N+](=O)[O-])c1)SCCl + water, O = O=C(Cc1ccc(Cl)cc1)SCCl + nitric acid, O[N+](=O)[O-]	reverse of the nitration of the aromatic ring with nitric acid	21.4	20.0	-14.7
C#COc1ccc(OCC)cc1C + CCCOC=O = C#COc1ccc(OCC)cc1C(=O)OCCC + methane, C	reverse of the exchange of groups with methane	-5.6	-2.6	1.9
C#COc1ccc(OCC)cc1C(=O)OC(Cl)CC + hydrogen chloride, Cl = C#COc1ccc(OCC)cc1C(=O)OCCC + chlorine, ClCl	reverse of the chlorination of a saturated carbon	28.9	28.0	-20.5
C#COc1cc(Cl)c(OCC)cc1C(=O)OCCC + hydrogen chloride, Cl = C#COc1ccc(OCC)cc1C(=O)OCCC + chlorine, ClCl	reverse of the chlorination of the aromatic ring	26.5	25.8	-18.9
C=COc1ccc(OCC)cc1C(=O)OCCC = C#COc1ccc(OCC)cc1C(=O)OCCC + hydrogen, [H][H]	reverse of the hydrogenation of the C#C bond to C=C	50.6	41.6	-30.5
C#COc1c(Cl)cc(OCC)cc1C(=O)OCCC + hydrogen chloride, Cl = C#COc1ccc(OCC)cc1C(=O)OCCC + chlorine, ClCl	reverse of the chlorination of the aromatic ring	24.7	23.9	-17.5
C#COc1ccc(OC)cc1C(=O)OCCC + ethane, CC = C#COc1ccc(OCC)cc1C(=O)OCCC + methane, C	reverse of the exchange of groups with methane	-5.9	-5.1	3.8
C#COc1ccc(OCC)c([N+](=O)[O-])c1C(=O)OCCC + water, O = C#COc1ccc(OCC)cc1C(=O)OCCC + nitric acid, O[N+](=O)[O-]	reverse of the nitration of the aromatic ring with nitric acid	20.6	19.0	-13.9
C#COc1ccc(OCC)cc1C(=O)O + 1-propanol, CCCO = C#COc1ccc(OCC)cc1C(=O)OCCC + water, O	reverse of the hydrolysis of the C(=O)-O bond	-6.6	-4.7	3.5
CC(CBr)CC(O)(C#N)S(C)(=O)=O = C=C(C)CC(O)(C#N)S(C)(=O)=O + hydrogen bromide, Br	reverse of the addition of hydrogen bromide to the C=C bond	14.5	2.8	-2.1
CC(Br)(CBr)CC(O)(C#N)S(C)(=O)=O = C=C(C)CC(O)(C#N)S(C)(=O)=O + bromine, BrBr	reverse of the addition of bromine to the C=C bond	26.4	14.2	-10.4
C=C(C)C(Cl)C(O)(C#N)S(C)(=O)=O + hydrogen chloride, Cl = C=C(C)CC(O)(C#N)S(C)(=O)=O + chlorine, ClCl	reverse of the chlorination of a saturated carbon	25.9	24.9	-18.3
CC(C)CC(O)(C#N)S(C)(=O)=O = C=C(C)CC(O)(C#N)S(C)(=O)=O + hydrogen, [H][H]	reverse of the hydrogenation of the C=C bond	28.3	19.5	-14.3
CC(C)(Br)CC(O)(C#N)S(C)(=O)=O = C=C(C)CC(O)(C#N)S(C)(=O)=O + hydrogen bromide, Br	reverse of the addition of hydrogen bromide to the C=C bond	17.3	5.8	-4.2
CC(C)(O)CC(O)(C#N)S(C)(=O)=O = C=C(C)CC(O)(C#N)S(C)(=O)=O + water, O	reverse of the addition of water to the C=C bond	15.0	2.9	-2.1
C=C(C)C=C(C#N)S(C)(=O)=O + water, O = C=C(C)CC(O)(C#N)S(C)(=O)=O	reverse of the loss of water	-4.9	6.5	-4.8
CC(CO)CC(O)(C#N)S(C)(=O)=O = C=C(C)CC(O)(C#N)S(C)(=O)=O + water, O	reverse of the addition of water to the C=C bond	8.9	-2.7	2.0
Cc1ccnc([N+](=O)[O-])c1C + water, O = Cc1ccncc1C + nitric acid, O[N+](=O)[O-]	reverse of the nitration of the aromatic ring with nitric acid	27.4	26.3	-19.3
Cc1ccnc(Cl)c1C + hydrogen chloride, Cl = Cc1ccncc1C + chlorine, ClCl	reverse of the chlorination of the aromatic ring	30.6	30.1	-22.0
Cc1cncc(Cl)c1C + hydrogen chloride, Cl = Cc1ccncc1C + chlorine, ClCl	reverse of the chlorination of the aromatic ring	28.6	28.2	-20.7
Cc1cnccc1CCl + hydrogen chloride, Cl = Cc1ccncc1C + chlorine, ClCl	reverse of the chlorination of a saturated carbon	26.2	25.6	-18.8
Cc1cnc([N+](=O)[O-])cc1C + water, O = Cc1ccncc1C + nitric acid, O[N+](=O)[O-]	reverse of the nitration of the aromatic ring with nitric acid	29.7	28.4	-20.8
Cc1ccncc1CCl + hydrogen chloride, Cl = Cc1ccncc1C + chlorine, ClCl	reverse of the chlorination of a saturated carbon	26.8	26.3	-19.3
O=[N+]([O-])c1cnc(-c2ccccc2)cc1[N+](=O)[O-] + water, O = O=[N+]([O-])c1ccnc(-c2ccccc2)c1 + nitric acid, O[N+](=O)[O-]	reverse of the nitration of the aromatic ring with nitric acid	18.2	16.7	-12.2
O=[N+]([O-])c1ccnc(-c2ccccc2)c1Cl + hydrogen chloride, Cl = O=[N+]([O-])c1ccnc(-c2ccccc2)c1 + chlorine, ClCl	reverse of the chlorination of the aromatic ring	19.0	18.6	-13.6
Nc1ccnc(-c2ccccc2)c1 + 2 water, O = O=[N+]([O-])c1ccnc(-c2ccccc2)c1 + 3 hydrogen, [H][H]	reverse of the reduction of the nitro group with hydrogen	114.0	110.8	-81.2
O=[N+]([O-])c1cccc(-c2cc([N+](=O)[O-])ccn2)c1 + water, O = O=[N+]([O-])c1ccnc(-c2ccccc2)c1 + nitric acid, O[N+](=O)[O-]	reverse of the nitration of the aromatic ring with nitric acid	29.7	28.1	-20.6
O=[N+]([O-])c1ccnc(-c2ccccc2Cl)c1 + hydrogen chloride, Cl = O=[N+]([O-])c1ccnc(-c2ccccc2)c1 + chlorine, ClCl	reverse of the chlorination of the aromatic ring	26.8	26.0	-19.1